Tautomers (computed, isolated molecules, 298.15 K, machine-learned potential, ±0.016 eV)

tautomer A,tautomer B,ΔH (A to B) (eV),ΔG (A to B) (eV)
BCC=O,BC=CO,-0.034,-0.005
O=CC1C=CCOO1,OC=C1C=CCOO1,0.040,0.065
O=C1CCC(C2CC2)N1,OC1=CCC(C2CC2)N1,1.163,1.167
O=C1CCC(C2CC2)N1,OC1=NC(C2CC2)CC1,0.516,0.529
CON1CCCC1=O,CON1CCC=C1O,0.873,0.882